Computed reaction enthalpies from bond strengths (gas phase, 298.15 K, bond dissociation enthalpies in kcal/mol, ±0.6 kcal/mol):

CS(=O)(=O)c1c[nH]c2cc(Br)ccc12 + ClCl (chlorine) -> Cl (hydrogen chloride) + O=S(=O)(CCl)c1c[nH]c2cc(Br)ccc12: ΔH -23.7 kcal/mol
  broken: H-C in CS(=O)(=O)c1c[nH]c2cc(Br)ccc12 104.0, Cl-Cl in ClCl (chlorine) 57.8
  formed: H-Cl in Cl (hydrogen chloride) 103.0, C-Cl in O=S(=O)(CCl)c1c[nH]c2cc(Br)ccc12 82.5